## Computed bond dissociation enthalpy by substituent (gas phase, 298.15 K, ±0.5 kcal/mol)

substituent: molecule; product; bond dissociation enthalpy (kcal/mol)
- acetamido: CC(=O)NCCCCCF; CC(=O)NCC[CH]CCF + [H]; 97.1
- phenyl: FCCCCCc1ccccc1; FCC[CH]CCc1ccccc1 + [H]; 98.6
- methylsulfonyl: CS(=O)(=O)CCCCCF; CS(=O)(=O)CC[CH]CCF + [H]; 98.9
- acetyl: CC(=O)CCCCCF; CC(=O)CC[CH]CCF + [H]; 98.9
- ethyl: CCCCCCCF; CCCC[CH]CCF + [H]; 99.0
- vinyl: C=CCCCCCF; C=CCC[CH]CCF + [H]; 99.1
- nitro: O=[N+]([O-])CCCCCF; O=[N+]([O-])CC[CH]CCF + [H]; 99.2
- formyl: O=CCCCCCF; O=CCC[CH]CCF + [H]; 99.6

- amino: CS(=O)(=O)COC(=O)OCN; CS(=O)(=O)[CH]OC(=O)OCN + [H]; 99.3
- cyclobutyl: CS(=O)(=O)COC(=O)OCC1CCC1; CS(=O)(=O)[CH]OC(=O)OCC1CCC1 + [H]; 99.4
- H: COC(=O)OCS(C)(=O)=O; COC(=O)O[CH]S(C)(=O)=O + [H]; 99.5
- methyl: CCOC(=O)OCS(C)(=O)=O; CCOC(=O)O[CH]S(C)(=O)=O + [H]; 99.5
- isopropenyl: C=C(C)COC(=O)OCS(C)(=O)=O; C=C(C)COC(=O)O[CH]S(C)(=O)=O + [H]; 99.6
- tert-butyl: CC(C)(C)COC(=O)OCS(C)(=O)=O; CC(C)(C)COC(=O)O[CH]S(C)(=O)=O + [H]; 99.8
- cyanomethyl: CS(=O)(=O)COC(=O)OCCC#N; CS(=O)(=O)[CH]OC(=O)OCCC#N + [H]; 100.7
- hydroxymethyl: CS(=O)(=O)COC(=O)OCCO; CS(=O)(=O)[CH]OC(=O)OCCO + [H]; 101.2